Computed positions (Å), displacements from the relaxed shape (Å), forces (eV/Å, ±0.009) and work on the way back, half of force times distance (eV), distorted molecules. Atoms in the order of the SMILES, hydrogens last

C=CC[C@@H]1CC[C@H](OC)CC1:

atom x y z dx dy dz Fx Fy Fz work
C1 -3.438 -0.352 1.921 0.140 -0.061 -0.025 -6.870 3.638 8.477 0.698
C2 -3.115 -0.215 0.772 0.087 0.026 0.103 2.616 -0.766 -12.658 0.548
C3 -2.108 -1.137 -0.011 -0.007 -0.082 -0.079 1.274 0.422 2.135 0.106
C4 -1.004 -0.231 -0.713 -0.022 -0.025 -0.172 2.490 -1.822 7.809 0.676
C5 0.112 -1.091 -1.172 0.101 -0.007 0.126 -4.897 -5.490 -3.292 0.435
C6 1.091 -0.462 -1.933 -0.060 -0.197 -0.036 1.142 9.486 -0.090 0.967
C7 1.795 0.597 -0.874 -0.069 0.038 -0.035 3.007 -1.536 -1.086 0.114
O8 2.577 -0.367 -0.180 0.061 0.001 -0.201 1.531 1.647 3.333 0.287
C9 3.407 0.365 1.139 0.014 0.127 0.200 13.748 -12.851 -13.091 2.029
C10 0.899 1.457 0.034 0.030 0.015 0.125 -4.214 -4.892 -5.714 0.457
C11 -0.261 0.583 0.601 -0.007 -0.031 0.080 8.299 -5.236 -5.985 0.187
H12 -3.144 -1.009 2.616 -0.056 -0.054 -0.030 1.488 -2.284 2.276 0.014
H13 -4.343 0.374 2.280 0.039 0.050 -0.043 2.219 -1.821 -0.479 -0.008
H14 -3.705 0.387 0.035 0.010 -0.055 0.038 0.688 0.053 1.004 -0.021
H15 -1.589 -1.821 0.894 0.088 -0.104 0.066 -1.071 1.551 -2.729 0.218
H16 -2.553 -1.798 -0.794 -0.037 -0.103 -0.076 -0.042 0.447 0.832 0.054
H17 -1.345 0.478 -1.377 0.090 -0.014 -0.120 -0.784 1.352 -1.624 -0.053
H18 0.578 -1.981 -0.507 0.153 -0.155 0.103 -1.627 2.312 -1.252 0.368
H19 -0.658 -1.562 -2.128 -0.151 0.068 -0.039 2.223 -0.433 2.164 0.225
H20 0.782 0.526 -2.690 0.026 0.108 -0.036 -0.016 -3.409 1.263 0.207
H21 1.879 -0.980 -2.321 0.004 -0.064 0.066 1.781 -1.481 -1.173 -0.012
H22 2.597 1.165 -1.508 -0.033 -0.023 -0.196 -1.703 -0.049 1.023 0.072
H23 2.782 0.736 1.552 -0.078 -0.058 -0.163 -13.410 7.447 10.202 0.524
H24 4.088 1.021 0.642 0.004 0.102 0.209 0.325 0.555 -0.111 -0.017
H25 4.023 -0.688 1.325 0.061 -0.129 -0.086 -1.977 3.192 0.689 0.296
H26 0.499 2.102 -0.742 0.044 -0.056 0.065 -0.966 0.206 -0.476 0.042
H27 1.315 2.172 0.509 -0.064 0.142 -0.164 3.479 4.007 4.484 0.195
H28 -0.946 0.958 1.043 0.012 -0.302 -0.004 -8.237 5.864 5.400 0.946
H29 0.195 -0.094 1.386 0.029 -0.022 0.123 -0.500 -0.106 -1.329 0.088

Sum of the work: 9.642 eV. Energy above the relaxed shape: 10.190 eV

N#CC/C=N\CC(F)(F)F:

atom x y z dx dy dz Fx Fy Fz work
N1 -3.912 -1.662 -0.152 0.066 0.023 -0.094 -3.287 -2.186 -0.017 0.133
C2 -2.994 -1.029 0.010 0.013 0.032 0.094 4.045 2.220 -0.978 -0.016
C3 -1.744 -0.251 -0.151 0.013 0.055 -0.041 -0.802 -1.970 11.191 0.289
C4 -0.437 -1.127 0.291 0.122 0.052 0.079 -9.908 -2.122 -1.021 0.700
N5 0.679 -0.788 0.189 0.030 0.007 -0.014 7.797 3.114 1.034 -0.121
C6 1.003 0.638 0.003 0.079 0.058 0.154 -2.808 -1.203 -5.124 0.540
C7 2.435 0.875 0.134 0.063 -0.024 -0.002 2.564 2.982 2.189 -0.043
F8 2.846 2.161 -0.240 0.219 -0.010 -0.042 -1.525 -0.913 1.154 0.187
F9 2.840 0.720 1.495 0.178 -0.034 0.066 -0.758 0.178 -2.539 0.154
F10 3.175 0.169 -0.628 -0.027 0.045 -0.069 0.797 -2.284 -0.553 0.043
H11 -1.599 0.083 -1.014 0.041 -0.066 0.082 0.845 3.011 -7.233 0.379
H12 -1.887 0.588 0.685 -0.062 0.076 0.075 0.605 -1.211 -2.085 0.143
H13 -0.812 -2.157 0.417 -0.057 0.056 -0.057 0.976 0.088 0.245 0.032
H14 0.346 1.380 0.500 0.025 0.081 0.091 0.582 -0.562 -0.229 0.026
H15 0.764 0.640 -1.365 0.001 -0.112 -0.147 0.877 0.858 3.967 0.339

Sum of the work: 2.786 eV. Energy above the relaxed shape: 2.943 eV

CC#C/C=C/[C@H]1C[C@H]1COC:

atom x y z dx dy dz Fx Fy Fz work
C1 -3.214 -3.273 1.762 -0.018 -0.124 -0.099 3.262 7.032 5.884 0.757
C2 -2.350 -2.577 0.884 -0.140 -0.035 -0.089 7.099 2.660 -5.017 0.320
C3 -1.374 -2.085 0.169 0.011 -0.046 -0.076 -4.377 -2.839 4.585 0.133
C4 -0.317 -1.511 -0.603 0.118 -0.063 0.035 -7.655 -1.410 -4.561 0.487
C5 0.777 -0.986 -0.248 -0.006 0.058 0.003 3.382 0.979 1.848 -0.021
C6 1.700 -0.288 -1.131 -0.082 0.117 0.001 4.996 -5.283 0.559 0.514
C7 1.433 0.288 -2.417 0.032 0.012 -0.002 -4.400 1.226 0.193 0.063
C8 1.829 1.126 -1.242 -0.023 0.023 0.002 0.266 0.007 -0.824 0.004
C9 0.855 1.897 -0.561 0.005 -0.047 -0.037 -2.264 2.806 1.483 0.099
O10 1.297 2.044 0.812 0.041 -0.037 -0.010 -1.409 0.333 0.159 0.036
C11 0.359 2.885 1.669 0.011 0.013 0.118 -2.198 -1.363 -7.932 0.489
H12 -3.906 -3.690 1.268 -0.016 0.081 -0.032 -5.213 -3.820 -2.993 0.065
H13 -3.747 -2.175 2.268 0.023 0.208 -0.112 0.919 -3.412 -0.778 0.301
H14 -2.664 -3.765 2.600 0.045 0.006 -0.009 -0.838 0.052 -0.917 0.015
H15 -0.874 -1.410 -1.702 -0.138 -0.076 -0.029 2.299 0.054 2.272 0.194
H16 1.047 -1.181 0.795 -0.024 -0.003 0.011 0.301 0.522 -0.288 0.006
H17 2.738 -0.932 -1.264 -0.013 -0.046 -0.139 -2.310 1.719 0.998 0.094
H18 2.097 0.221 -3.209 0.032 0.041 0.051 0.772 -0.379 -1.339 0.030
H19 0.317 0.336 -2.558 -0.035 0.013 0.111 1.344 0.110 -0.817 0.068
H20 2.766 1.548 -1.292 -0.081 0.023 -0.003 1.943 0.765 0.077 0.070
H21 -0.190 1.523 -0.692 -0.049 0.047 -0.121 0.623 -0.433 0.693 0.067
H22 0.735 2.891 -1.033 -0.040 -0.043 -0.041 0.420 0.093 0.289 0.016
H23 0.349 3.872 1.027 0.078 -0.006 -0.101 -0.217 -1.355 2.106 0.111
H24 0.836 2.847 2.559 0.117 -0.093 -0.011 0.674 0.329 2.932 -0.008
H25 -0.726 2.332 1.469 -0.077 -0.088 -0.092 2.577 1.607 1.384 0.234

Sum of the work: 4.142 eV. Energy above the relaxed shape: 4.341 eV

CP(C)CC(=O)/C=C\c1ccccc1:

atom x y z dx dy dz Fx Fy Fz work
C1 -0.020 2.717 1.736 -0.052 0.022 -0.013 -2.768 1.556 0.171 -0.088
P2 -0.075 2.854 -0.124 -0.027 0.006 -0.043 0.882 0.694 0.530 0.021
C3 1.661 3.661 -0.310 0.090 0.010 0.070 -3.571 -6.309 -5.845 0.397
C4 0.309 1.094 -0.670 -0.007 -0.007 -0.045 -1.621 0.357 0.644 0.010
C5 1.368 0.531 0.128 -0.069 0.061 -0.021 0.742 -0.042 0.631 0.034
O6 2.515 0.843 -0.060 -0.089 0.127 0.041 1.934 0.339 -0.499 0.075
C7 1.119 -0.280 1.309 0.011 0.097 -0.024 -2.094 -4.593 2.588 0.265
C8 0.324 -1.459 1.418 0.072 -0.051 0.042 -1.139 1.387 0.274 0.071
C9 -0.539 -2.063 0.366 -0.043 -0.082 0.117 -0.296 -0.271 -5.279 0.291
C10 -1.931 -2.484 0.296 -0.138 -0.022 -0.157 6.714 4.274 13.173 1.544
C11 -2.522 -3.010 -0.654 0.004 -0.017 -0.054 -6.266 -4.216 -6.134 -0.189
C12 -2.091 -3.085 -1.982 -0.126 -0.016 -0.111 9.836 5.757 9.690 1.204
C13 -0.719 -2.639 -2.204 -0.053 -0.019 -0.124 -1.349 -0.332 2.604 0.123
C14 -0.041 -2.234 -0.966 -0.106 -0.151 0.061 4.098 2.556 -1.758 0.464
H15 -0.158 3.726 2.247 -0.002 0.046 0.072 0.076 -0.983 -1.024 0.060
H16 0.897 2.384 2.053 -0.104 0.040 -0.053 2.170 -1.040 0.799 0.155
H17 -0.835 2.087 2.159 -0.088 0.066 0.055 0.569 0.222 -0.459 0.030
H18 1.828 3.682 -1.422 0.086 -0.055 0.030 -0.085 -0.047 0.847 -0.010
H19 2.358 3.059 0.063 -0.041 -0.043 -0.002 2.909 -1.987 1.952 0.019
H20 1.583 4.550 -0.048 0.053 -0.107 -0.085 -0.365 7.854 2.917 0.554
H21 0.597 1.205 -1.689 0.010 0.039 -0.010 0.118 -0.158 -0.807 -0.002
H22 -0.591 0.494 -0.527 0.019 -0.045 0.003 -0.178 0.233 -0.433 0.008
H23 1.701 -0.182 2.256 0.024 -0.052 0.034 -0.203 0.688 -1.162 0.040
H24 0.068 -1.965 2.408 -0.043 -0.063 0.076 1.158 1.006 -0.996 0.094
H25 -2.196 -2.441 1.521 0.032 -0.033 0.078 -0.863 -0.492 -3.456 0.140
H26 -3.471 -3.471 -0.368 0.061 -0.120 0.061 -0.084 0.218 -0.590 0.034
H27 -2.446 -3.399 -2.719 0.086 0.088 -0.029 -6.642 -5.057 -10.543 0.355
H28 -0.209 -2.676 -3.217 0.007 0.020 -0.157 -0.693 0.148 1.637 0.129
H29 1.107 -1.740 -1.158 0.020 0.023 0.030 -2.986 -1.763 0.529 0.042

Sum of the work: 5.870 eV. Energy above the relaxed shape: 5.652 eV